# Calculated electron affinities of radicals (gas phase, 298.15 K, from a machine-learned potential, ±0.6 kcal/mol)

radical: anion, electron affinity (kcal/mol)
N#Cc1cc([S])cc(Cc2ccccc2)c1: N#Cc1cc([S-])cc(Cc2ccccc2)c1, 67.9
[NH]C(=O)c1cc(CO)cc(C(F)(F)F)c1: [NH-]C(=O)c1cc(CO)cc(C(F)(F)F)c1, 79.9
NC(=O)c1cc(C[O])cc(C(F)(F)F)c1: NC(=O)c1cc(C[O-])cc(C(F)(F)F)c1, 63.9
[NH]C(=O)c1cc(Cl)cc([N+](=O)[O-])c1: [NH-]C(=O)c1cc(Cl)cc([N+](=O)[O-])c1, 85.4